# Enthalpies of isomers of C10H8N2O2 (computed, gas phase, 298.15 K, from a machine-learned potential, ±0.03 eV)

isomer: ΔH relative to the lowest isomer listed (eV)
Nc1ccc2ccc(C(=O)O)cc2n1: 0.000
Nc1ccc2ccc(C(=O)O)nc2c1: 0.199
Cc1ccc2ccc([N+](=O)[O-])nc2c1: 3.681